Computed acidities (gas phase, 298.15 K, ±0.02 eV)

**CC(CCN)P(C)(C)=O**

ion formed	atom	deprotonation enthalpy (eV)
CC(CC[NH-])P(C)(C)=O	N	16.736

**CC(CCN)S(C)(=O)=O**

ion formed	atom	deprotonation enthalpy (eV)
[CH2-]S(=O)(=O)C(C)CCN	C	15.858
C[C-](CCN)S(C)(=O)=O	C	16.058
CC(CC[NH-])S(C)(=O)=O	N	16.418

**CC(CCN)[N+](=O)[O-]**

ion formed	atom	deprotonation enthalpy (eV)
C[C-](CCN)[N+](=O)[O-]	C	15.321
CC(CC[NH-])[N+](=O)[O-]	N	16.641

**CC(CCN)c1ccccc1**

ion formed	atom	deprotonation enthalpy (eV)
CC(CC[NH-])c1ccccc1	N	16.932

**CC(CCO)C(=O)OO**

ion formed	atom	deprotonation enthalpy (eV)
CC(CCO)C(=O)O[O-]	O	15.303
C[C-](CCO)C(=O)OO	C	15.348

**CC(CCO)C(C)(C)C**

ion formed	atom	deprotonation enthalpy (eV)
CC(CC[O-])C(C)(C)C	O	16.188

**CC(CCO)C(N)=O**

ion formed	atom	deprotonation enthalpy (eV)
CC(CCO)C([NH-])=O	N	15.184
C[C-](CCO)C(N)=O	C	15.872

**CC(CCO)C1CC1**

ion formed	atom	deprotonation enthalpy (eV)
CC(CC[O-])C1CC1	O	16.194

**CC(CCO)N(C)C**

ion formed	atom	deprotonation enthalpy (eV)
CC(CC[O-])N(C)C	O	16.391

**CC(CCO)[N+](=O)[O-]**

ion formed	atom	deprotonation enthalpy (eV)
C[C-](CCO)[N+](=O)[O-]	C	14.998
CC(CC[O-])[N+](=O)[O-]	O	15.748

**CC(CCc1ccccc1)C(=O)O**

ion formed	atom	deprotonation enthalpy (eV)
CC(CCc1ccccc1)C(=O)[O-]	O	14.760
C[C-](CCc1ccccc1)C(=O)O	C	15.850

**CC(CCc1ccccc1)C(N)=O**

ion formed	atom	deprotonation enthalpy (eV)
CC(CCc1ccccc1)C([NH-])=O	N	15.444
C[C-](CCc1ccccc1)C(N)=O	C	16.150